Conformers, calculated (isolated molecules, atoms numbered as in the SMILES, hydrogens last, from a machine-learned potential, ±0.4 kJ/mol)

COCC(=C=O)c1ccc(N)cc1:

conformer: shape, ΔE (kJ/mol)
1: C1-O2-C3-C4 68°; O2-C3-C4-C5 -110°; C3-C4-C7-C8 -16°; C9-C10-N11-H21 -155°, 0.0
2: C1-O2-C3-C4 69°; O2-C3-C4-C5 -108°; C3-C4-C7-C8 159°; C9-C10-N11-H21 -156°, 0.1
3: C1-O2-C3-C4 -177°; O2-C3-C4-C5 -102°; C3-C4-C7-C8 -20°; C9-C10-N11-H21 -155°, 5.1
4: C1-O2-C3-C4 -66°; O2-C3-C4-C5 -91°; C3-C4-C7-C8 -139°; C9-C10-N11-H21 -27°, 9.2

COCC(S)=C=O:

1: C1-O2-C3-C4 -70°; O2-C3-C4-S5 -67°; C3-C4-S5-H13 77°, 0.0
2: C1-O2-C3-C4 174°; O2-C3-C4-S5 -72°; C3-C4-S5-H13 77°, 2.2
3: C1-O2-C3-C4 70°; O2-C3-C4-S5 65°; C3-C4-S5-H13 88°, 3.4
4: C1-O2-C3-C4 64°; O2-C3-C4-S5 -95°; C3-C4-S5-H13 -90°, 5.9

COCCC(=C=O)[Si](C)(C)C:

1: C1-O2-C3-C4 -176°; O2-C3-C4-C5 67°; C3-C4-C5-C6 113°; C4-C5-Si8-C9 -153°, 0.0
2: C1-O2-C3-C4 -172°; O2-C3-C4-C5 61°; C3-C4-C5-C6 -43°; C4-C5-Si8-C9 179°, 0.2
3: C1-O2-C3-C4 -180°; O2-C3-C4-C5 -176°; C3-C4-C5-C6 -84°; C4-C5-Si8-C9 -54°, 3.1
4: C1-O2-C3-C4 179°; O2-C3-C4-C5 -180°; C3-C4-C5-C6 48°; C4-C5-Si8-C9 -58°, 5.0

COCCC(C)=C=O:

1: C1-O2-C3-C4 179°; O2-C3-C4-C5 -63°; C3-C4-C5-C6 78°, 0.0
2: C1-O2-C3-C4 180°; O2-C3-C4-C5 174°; C3-C4-C5-C6 -71°, 0.5
3: C1-O2-C3-C4 178°; O2-C3-C4-C5 -67°; C3-C4-C5-C6 -70°, 0.9
4: C1-O2-C3-C4 -180°; O2-C3-C4-C5 -180°; C3-C4-C5-C6 -180°, 1.7
5: C1-O2-C3-C4 -66°; O2-C3-C4-C5 -52°; C3-C4-C5-C6 -56°, 3.5